# Calculated conformers (gas phase, atoms numbered as in the SMILES, hydrogens last, ±0.1 kcal/mol)

## CSc1cccc(C=O)c1

{"conformer": "1", "shape": "C1-S2-C3-C4 178°; C6-C7-C8-O9 179°", "energy_above_the_lowest_kcal_per_mol": 0.00}
{"conformer": "2", "shape": "C1-S2-C3-C4 -1°; C6-C7-C8-O9 -1°", "energy_above_the_lowest_kcal_per_mol": 0.65}

## CSc1cccc([N+](=O)[O-])c1

{"conformer": "1", "shape": "C1-S2-C3-C4 -180°; C6-C7-N8-O9 1°", "energy_above_the_lowest_kcal_per_mol": 0.00}
{"conformer": "2", "shape": "C1-S2-C3-C4 -2°; C6-C7-N8-O9 -179°", "energy_above_the_lowest_kcal_per_mol": 0.63}

## N#Cc1cccc(C(=O)O)c1

{"conformer": "1", "shape": "C6-C7-C8-O9 1°; C7-C8-O10-H15 -180°", "energy_above_the_lowest_kcal_per_mol": 0.00}
{"conformer": "2", "shape": "C6-C7-C8-O9 -180°; C7-C8-O10-H15 -180°", "energy_above_the_lowest_kcal_per_mol": 0.17}
{"conformer": "3", "shape": "C6-C7-C8-O9 -21°; C7-C8-O10-H15 -9°", "energy_above_the_lowest_kcal_per_mol": 6.73}
{"conformer": "4", "shape": "C6-C7-C8-O9 158°; C7-C8-O10-H15 -8°", "energy_above_the_lowest_kcal_per_mol": 7.00}

## N#Cc1cccc(O)c1

{"conformer": "1", "shape": "C6-C7-O8-H13 180°", "energy_above_the_lowest_kcal_per_mol": 0.00}
{"conformer": "2", "shape": "C6-C7-O8-H13 -1°", "energy_above_the_lowest_kcal_per_mol": 0.17}